## Calculated reaction thermochemistry (isolated molecules, 298.15 K, ±0.7 kcal/mol)

reaction: ΔH (kcal/mol)
CCc1ccc(O)s1 + C (methane) → CC (ethane) + Cc1ccc(O)s1: 2.7
CCc1ccc(O)s1 + ClCl (chlorine) → CCc1sc(O)cc1Cl + Cl (hydrogen chloride): -28.8
CCc1ccc(O)s1 + ClCl (chlorine) → CC(Cl)c1ccc(O)s1 + Cl (hydrogen chloride): -30.1
CCc1ccc(O)s1 + ClCl (chlorine) → CCc1cc(Cl)c(O)s1 + Cl (hydrogen chloride): -29.4
CCc1ccc(O)s1 + ClCl (chlorine) → Oc1ccc(CCCl)s1 + Cl (hydrogen chloride): -28.6
CCc1ccc(O)s1 + O[N+](=O)[O-] (nitric acid) → CCc1sc(O)cc1[N+](=O)[O-] + O (water): -30.1
CCc1ccc(O)s1 + O[N+](=O)[O-] (nitric acid) → CCc1cc([N+](=O)[O-])c(O)s1 + O (water): -36.8
CN(C)c1ccc(Br)s1 + Cl (hydrogen chloride) → CN(C)c1ccc(Cl)s1 + Br (hydrogen bromide): 1.8
CN(C)c1ccc(Br)s1 + ClCl (chlorine) → CN(C)c1sc(Br)cc1Cl + Cl (hydrogen chloride): -26.7
CN(C)c1ccc(Br)s1 + ClCl (chlorine) → CN(C)c1cc(Cl)c(Br)s1 + Cl (hydrogen chloride): -27.8
CN(C)c1ccc(Br)s1 + O[N+](=O)[O-] (nitric acid) → CN(C)c1sc(Br)cc1[N+](=O)[O-] + O (water): -26.7
CN(C)c1ccc(Br)s1 + O[N+](=O)[O-] (nitric acid) → CN(C)c1cc([N+](=O)[O-])c(Br)s1 + O (water): -26.2
CN(C)c1ccc(Br)s1 + ClCl (chlorine) → CN(CCl)c1ccc(Br)s1 + Cl (hydrogen chloride): -32.2
CN(C)c1ccc(C#N)s1 + O[N+](=O)[O-] (nitric acid) → CN(C)c1cc([N+](=O)[O-])c(C#N)s1 + O (water): -24.8
CN(C)c1ccc(C#N)s1 + O (water) → CN(C)c1ccc(C(N)=O)s1: -18.8
CN(C)c1ccc(C#N)s1 + ClCl (chlorine) → CN(CCl)c1ccc(C#N)s1 + Cl (hydrogen chloride): -31.3
CN(C)c1ccc(C#N)s1 + O[N+](=O)[O-] (nitric acid) → CN(C)c1sc(C#N)cc1[N+](=O)[O-] + O (water): -24.8
CN(C)c1ccc(C#N)s1 + ClCl (chlorine) → CN(C)c1sc(C#N)cc1Cl + Cl (hydrogen chloride): -25.2
CN(C)c1ccc(C#N)s1 + C (methane) → C#N (hydrogen cyanide) + Cc1ccc(N(C)C)s1: 9.7
CN(C)c1ccc(C#N)s1 + ClCl (chlorine) → CN(C)c1cc(Cl)c(C#N)s1 + Cl (hydrogen chloride): -27.2
CN(C)c1ccc(C2CC2)s1 + ClCl (chlorine) → CN(C)c1sc(C2CC2)cc1Cl + Cl (hydrogen chloride): -25.9
CN(C)c1ccc(C2CC2)s1 + ClCl (chlorine) → CN(C)c1cc(Cl)c(C2CC2)s1 + Cl (hydrogen chloride): -29.1
CN(C)c1ccc(C2CC2)s1 + ClCl (chlorine) → CN(CCl)c1ccc(C2CC2)s1 + Cl (hydrogen chloride): -32.9
CN(C)c1ccc(C2CC2)s1 + [H][H] (hydrogen) → CC(C)c1ccc(N(C)C)s1: -37.4
CN(C)c1ccc(C2CC2)s1 + [H][H] (hydrogen) → CCCc1ccc(N(C)C)s1: -36.3
CN(C)c1ccc(C2CC2)s1 + ClCl (chlorine) → CN(C)c1ccc(C2(Cl)CC2)s1 + Cl (hydrogen chloride): -29.2
CN(C)c1ccc(C2CC2)s1 + O[N+](=O)[O-] (nitric acid) → CN(C)c1sc(C2CC2)cc1[N+](=O)[O-] + O (water): -28.4
CN(C)c1ccc(C2CC2)s1 + O[N+](=O)[O-] (nitric acid) → CN(C)c1cc([N+](=O)[O-])c(C2CC2)s1 + O (water): -30.3
CN(C)c1ccc(N)s1 + O[N+](=O)[O-] (nitric acid) → CN(C)c1cc([N+](=O)[O-])c(N)s1 + O (water): -36.5
CN(C)c1ccc(N)s1 + O[N+](=O)[O-] (nitric acid) → CN(C)c1sc(N)cc1[N+](=O)[O-] + O (water): -29.2
CN(C)c1ccc(N)s1 + ClCl (chlorine) → CN(CCl)c1ccc(N)s1 + Cl (hydrogen chloride): -33.2
CN(C)c1ccc(N)s1 + ClCl (chlorine) → CN(C)c1sc(N)cc1Cl + Cl (hydrogen chloride): -28.1
CN(C)c1ccc(N)s1 + ClCl (chlorine) → CN(C)c1cc(Cl)c(N)s1 + Cl (hydrogen chloride): -29.8
CN(C)c1ccc(O)s1 + O[N+](=O)[O-] (nitric acid) → CN(C)c1cc([N+](=O)[O-])c(O)s1 + O (water): -37.7
CN(C)c1ccc(O)s1 + ClCl (chlorine) → CN(C)c1cc(Cl)c(O)s1 + Cl (hydrogen chloride): -29.6
CN(C)c1ccc(O)s1 + O[N+](=O)[O-] (nitric acid) → CN(C)c1sc(O)cc1[N+](=O)[O-] + O (water): -28.5
CN(C)c1ccc(O)s1 + ClCl (chlorine) → CN(C)c1sc(O)cc1Cl + Cl (hydrogen chloride): -27.8
CN(C)c1ccc(O)s1 + ClCl (chlorine) → CN(CCl)c1ccc(O)s1 + Cl (hydrogen chloride): -32.9
CN(C)c1ccc(S(C)=O)s1 + ClCl (chlorine) → CN(C)c1cc(Cl)c(S(C)=O)s1 + Cl (hydrogen chloride): -27.8
CN(C)c1ccc(S(C)=O)s1 + ClCl (chlorine) → CN(C)c1ccc(S(=O)CCl)s1 + Cl (hydrogen chloride): -25.6
CN(C)c1ccc(S(C)=O)s1 + O[N+](=O)[O-] (nitric acid) → CN(C)c1cc([N+](=O)[O-])c(S(C)=O)s1 + O (water): -29.5
CN(C)c1ccc(S(C)=O)s1 + ClCl (chlorine) → CN(CCl)c1ccc(S(C)=O)s1 + Cl (hydrogen chloride): -31.9
CN(C)c1ccc(S(C)=O)s1 + O[N+](=O)[O-] (nitric acid) → CN(C)c1sc(S(C)=O)cc1[N+](=O)[O-] + O (water): -26.4
CN(C)c1ccc(S(C)=O)s1 + ClCl (chlorine) → CN(C)c1sc(S(C)=O)cc1Cl + Cl (hydrogen chloride): -26.2
COC(=O)c1ccc(Br)s1 + ClCl (chlorine) → COC(=O)c1cc(Cl)c(Br)s1 + Cl (hydrogen chloride): -26.5
COC(=O)c1ccc(Br)s1 + C (methane) → COC=O (methyl formate) + Cc1ccc(Br)s1: 9.4
COC(=O)c1ccc(Br)s1 + O[N+](=O)[O-] (nitric acid) → COC(=O)c1sc(Br)cc1[N+](=O)[O-] + O (water): -20.4
COC(=O)c1ccc(Br)s1 + O[N+](=O)[O-] (nitric acid) → COC(=O)c1cc([N+](=O)[O-])c(Br)s1 + O (water): -23.6
COC(=O)c1ccc(Br)s1 + ClCl (chlorine) → O=C(OCCl)c1ccc(Br)s1 + Cl (hydrogen chloride): -27.8
COC(=O)c1ccc(Br)s1 + O (water) → CO (methanol) + O=C(O)c1ccc(Br)s1: 5.3
COC(=O)c1ccc(Br)s1 + Cl (hydrogen chloride) → COC(=O)c1ccc(Cl)s1 + Br (hydrogen bromide): 1.6
COC(=O)c1ccc(Br)s1 + ClCl (chlorine) → COC(=O)c1sc(Br)cc1Cl + Cl (hydrogen chloride): -24.8